Bond dissociation enthalpies, calculated (gas phase, 298.15 K, from a machine-learned potential, ±0.02 eV)

**N#Cc1ccc(C(CO)OP(=O)(O)O)cc1**

bond: radicals formed | bond dissociation enthalpy (eV)
C-C: [C]#N + O=P(O)(O)OC(CO)c1cc[c]cc1 | 5.752
O-P: N#Cc1ccc(C(CO)O[P](=O)O)cc1 + [OH] (hydroxyl radical) | 5.428
O-H: N#Cc1ccc(C(CO)OP([O])(=O)O)cc1 + [H] (hydrogen atom) | 5.079
O-P: N#Cc1ccc(C([O])CO)cc1 + O=[P](O)O | 5.014
C-H: N#Cc1[c]cc(C(CO)OP(=O)(O)O)cc1 + [H] (hydrogen atom) | 4.973
C-H: N#Cc1c[c]c(C(CO)OP(=O)(O)O)cc1 + [H] (hydrogen atom) | 4.912
O-H: N#Cc1ccc(C(C[O])OP(=O)(O)O)cc1 + [H] (hydrogen atom) | 4.730
C-C: N#Cc1cc[c]cc1 + O=P(O)(O)O[CH]CO | 4.457
C-O: [CH2]C(OP(=O)(O)O)c1ccc(C#N)cc1 + [OH] (hydroxyl radical) | 4.309
C-H: N#Cc1ccc(C([CH]O)OP(=O)(O)O)cc1 + [H] (hydrogen atom) | 4.079
C-H: N#Cc1ccc([C](CO)OP(=O)(O)O)cc1 + [H] (hydrogen atom) | 3.768
C-O: N#Cc1ccc([CH]CO)cc1 + [O]P(=O)(O)O | 3.735
C-C: N#Cc1ccc([CH]OP(=O)(O)O)cc1 + [CH2]O | 3.408

**N#Cc1ccc(C(O)COP(=O)(O)O)cc1**

C-C: [C]#N + O=P(O)(O)OCC(O)c1cc[c]cc1 | 5.814
O-P: N#Cc1ccc(C(O)CO[P](=O)O)cc1 + [OH] (hydroxyl radical) | 5.428
O-H: N#Cc1ccc(C(O)COP([O])(=O)O)cc1 + [H] (hydrogen atom) | 5.075
O-P: N#Cc1ccc(C(O)C[O])cc1 + O=[P](O)O | 4.991
C-H: N#Cc1[c]cc(C(O)COP(=O)(O)O)cc1 + [H] (hydrogen atom) | 4.972
C-H: N#Cc1c[c]c(C(O)COP(=O)(O)O)cc1 + [H] (hydrogen atom) | 4.891
O-H: N#Cc1ccc(C([O])COP(=O)(O)O)cc1 + [H] (hydrogen atom) | 4.713
C-H: N#Cc1ccc(C(O)[CH]OP(=O)(O)O)cc1 + [H] (hydrogen atom) | 4.345
C-O: [CH2]C(O)c1ccc(C#N)cc1 + [O]P(=O)(O)O | 4.228
C-C: N#Cc1cc[c]cc1 + O=P(O)(O)OC[CH]O | 4.200
C-O: N#Cc1ccc([CH]COP(=O)(O)O)cc1 + [OH] (hydroxyl radical) | 3.751
C-H: N#Cc1ccc([C](O)COP(=O)(O)O)cc1 + [H] (hydrogen atom) | 3.747
C-C: N#Cc1ccc([CH]O)cc1 + [CH2]OP(=O)(O)O | 3.355

**NC(=O)C(O)COP(=O)(O)O**

O-P: NC(=O)C(O)CO[P](=O)O + [OH] (hydroxyl radical) | 5.467
O-H: NC(=O)C(O)COP([O])(=O)O + [H] (hydrogen atom) | 4.981
O-P: NC(=O)C(O)C[O] + O=[P](O)O | 4.981
N-H: [NH]C(=O)C(O)COP(=O)(O)O + [H] (hydrogen atom) | 4.960
O-H: NC(=O)C([O])COP(=O)(O)O + [H] (hydrogen atom) | 4.688
C-N: [NH2] (amino radical) + O=[C]C(O)COP(=O)(O)O | 4.498
C-H: NC(=O)C(O)[CH]OP(=O)(O)O + [H] (hydrogen atom) | 4.285
C-O: [CH2]C(O)C(N)=O + [O]P(=O)(O)O | 4.249
C-O: NC(=O)[CH]COP(=O)(O)O + [OH] (hydroxyl radical) | 4.049
C-H: NC(=O)[C](O)COP(=O)(O)O + [H] (hydrogen atom) | 3.845
C-C: N[C]=O + O=P(O)(O)OC[CH]O | 3.603
C-C: NC(=O)[CH]O + [CH2]OP(=O)(O)O | 3.517

**NC(CO)OP(=O)(O)O**

O-P: NC(CO)O[P](=O)O + [OH] (hydroxyl radical) | 5.483
O-P: NC([O])CO + O=[P](O)O | 5.104
O-H: NC(CO)OP([O])(=O)O + [H] (hydrogen atom) | 5.089
O-H: NC(C[O])OP(=O)(O)O + [H] (hydrogen atom) | 4.759
N-H: [NH]C(CO)OP(=O)(O)O + [H] (hydrogen atom) | 4.560
C-O: [CH2]C(N)OP(=O)(O)O + [OH] (hydroxyl radical) | 4.382
C-H: N[C](CO)OP(=O)(O)O + [H] (hydrogen atom) | 4.282
C-O: N[CH]CO + [O]P(=O)(O)O | 4.271
C-H: NC([CH]O)OP(=O)(O)O + [H] (hydrogen atom) | 4.188
C-N: [NH2] (amino radical) + O=P(O)(O)O[CH]CO | 4.111
C-C: N[CH]OP(=O)(O)O + [CH2]O | 3.991

**NC(O)COP(=O)(O)O**

O-P: NC(O)CO[P](=O)O + [OH] (hydroxyl radical) | 5.461
O-P: NC(O)C[O] + O=[P](O)O | 5.062
O-H: NC(O)COP([O])(=O)O + [H] (hydrogen atom) | 4.916
O-H: NC([O])COP(=O)(O)O + [H] (hydrogen atom) | 4.683
N-H: [NH]C(O)COP(=O)(O)O + [H] (hydrogen atom) | 4.542
C-O: [CH2]C(N)O + [O]P(=O)(O)O | 4.304
C-H: NC(O)[CH]OP(=O)(O)O + [H] (hydrogen atom) | 4.263
C-H: N[C](O)COP(=O)(O)O + [H] (hydrogen atom) | 4.090
C-O: N[CH]COP(=O)(O)O + [OH] (hydroxyl radical) | 4.079
C-C: N[CH]O + [CH2]OP(=O)(O)O | 4.029
C-N: [NH2] (amino radical) + O=P(O)(O)OC[CH]O | 3.805

**O=C(O)C(CO)OP(=O)(O)O**

O-P: O=C(O)C(CO)O[P](=O)O + [OH] (hydroxyl radical) | 5.597
O-H: [O]P(=O)(O)OC(CO)C(=O)O + [H] (hydrogen atom) | 5.235
O-P: [O]C(CO)C(=O)O + O=[P](O)O | 5.103
O-H: [O]C(=O)C(CO)OP(=O)(O)O + [H] (hydrogen atom) | 4.930
C-O: O=[C]C(CO)OP(=O)(O)O + [OH] (hydroxyl radical) | 4.843
O-H: [O]CC(OP(=O)(O)O)C(=O)O + [H] (hydrogen atom) | 4.739
C-H: O=C(O)C([CH]O)OP(=O)(O)O + [H] (hydrogen atom) | 4.359
C-O: [CH2]C(OP(=O)(O)O)C(=O)O + [OH] (hydroxyl radical) | 4.225
C-H: O=C(O)[C](CO)OP(=O)(O)O + [H] (hydrogen atom) | 4.093
C-C: O=[C]O + O=P(O)(O)O[CH]CO | 3.961
C-O: O=C(O)[CH]CO + [O]P(=O)(O)O | 3.933
C-C: O=C(O)[CH]OP(=O)(O)O + [CH2]O | 3.570

**O=C(O)C(O)COP(=O)(O)O**

O-P: O=C(O)C(O)CO[P](=O)O + [OH] (hydroxyl radical) | 5.443
O-H: [O]P(=O)(O)OCC(O)C(=O)O + [H] (hydrogen atom) | 5.084
O-P: [O]CC(O)C(=O)O + O=[P](O)O | 5.067
O-H: [O]C(COP(=O)(O)O)C(=O)O + [H] (hydrogen atom) | 4.915
O-H: [O]C(=O)C(O)COP(=O)(O)O + [H] (hydrogen atom) | 4.854
C-O: O=[C]C(O)COP(=O)(O)O + [OH] (hydroxyl radical) | 4.818
C-H: O=C(O)C(O)[CH]OP(=O)(O)O + [H] (hydrogen atom) | 4.306
C-O: [CH2]C(O)C(=O)O + [O]P(=O)(O)O | 4.182
C-O: O=C(O)[CH]COP(=O)(O)O + [OH] (hydroxyl radical) | 3.974
C-H: O=C(O)[C](O)COP(=O)(O)O + [H] (hydrogen atom) | 3.767
C-C: O=[C]O + O=P(O)(O)OC[CH]O | 3.697
C-C: O=C(O)[CH]O + [CH2]OP(=O)(O)O | 3.398

**O=C(O)CC(CO)OP(=O)(O)O**

O-P: O=C(O)CC(CO)O[P](=O)O + [OH] (hydroxyl radical) | 5.419
O-P: [O]C(CO)CC(=O)O + O=[P](O)O | 5.185
O-H: [O]P(=O)(O)OC(CO)CC(=O)O + [H] (hydrogen atom) | 5.086
O-H: [O]C(=O)CC(CO)OP(=O)(O)O + [H] (hydrogen atom) | 4.906
C-O: O=[C]CC(CO)OP(=O)(O)O + [OH] (hydroxyl radical) | 4.892
O-H: [O]CC(CC(=O)O)OP(=O)(O)O + [H] (hydrogen atom) | 4.717
C-O: O=C(O)C[CH]CO + [O]P(=O)(O)O | 4.331
C-O: [CH2]C(CC(=O)O)OP(=O)(O)O + [OH] (hydroxyl radical) | 4.282
C-H: O=C(O)C[C](CO)OP(=O)(O)O + [H] (hydrogen atom) | 4.242
C-H: O=C(O)[CH]C(CO)OP(=O)(O)O + [H] (hydrogen atom) | 4.238
C-C: O=[C]O + [CH2]C(CO)OP(=O)(O)O | 4.157
C-H: O=C(O)CC([CH]O)OP(=O)(O)O + [H] (hydrogen atom) | 4.064
C-C: O=C(O)C[CH]OP(=O)(O)O + [CH2]O | 3.911
C-C: [CH2]C(=O)O + O=P(O)(O)O[CH]CO | 3.890